Calculated positions (Å), a relaxed molecule. Atoms in no particular order

Positions:
C1 -0.945 -0.764 -2.797
C2 1.012 2.201 0.941
H3 -0.702 0.905 0.896
C4 0.354 0.897 0.627
H5 1.958 -0.314 1.177
H6 -0.262 2.406 -1.474
C7 -0.262 1.334 -1.630
C8 -0.987 -1.514 -1.484
C9 0.261 -1.279 1.741
H10 1.077 -3.140 1.236
H11 0.607 -2.998 2.934
H12 -1.836 -1.040 -3.360
C13 0.345 3.253 1.407
H14 -1.440 1.350 -3.331
O15 0.496 0.587 -0.767
O16 -0.959 -1.281 1.807
H17 -0.719 3.196 1.596
H18 2.077 2.258 0.742
N19 0.971 -0.188 1.327
O20 -0.219 -2.389 -1.164
H21 2.109 -2.231 2.359
O22 -2.003 -1.104 -0.718
H23 -0.078 -1.126 -3.347
H24 0.840 4.188 1.620
C25 1.081 -2.482 2.105
C26 -0.913 0.731 -2.621
H27 -1.863 -1.459 0.179

Bonds of each atom but hydrogen, with their lengths:
C1: C8 1.513, H12 1.090, H23 1.089, C26 1.506
C2: C4 1.494, C13 1.330, H18 1.085
C4: C2 1.494, H3 1.090, O15 1.435, N19 1.431
C7: H6 1.083, O15 1.370, C26 1.330
C8: C1 1.513, O20 1.207, O22 1.337
C9: O16 1.222, N19 1.366, C25 1.501
C13: C2 1.330, H17 1.082, H24 1.079
O15: C4 1.435, C7 1.370
O16: C9 1.222
N19: C4 1.431, H5 1.006, C9 1.366
O20: C8 1.207
O22: C8 1.337, H27 0.975
C25: C9 1.501, H10 1.090, H11 1.085, H21 1.088
C26: C1 1.506, C7 1.330, H14 1.079

Double bonds: C2=C13, C7=C26, C8=O20, C9=O16

C4 [C@H]: H3, N19, O15 anticlockwise seen from C2
C7=C26 Z: O15 and C1 on the same side

SMILES: C=C[C@H](NC(C)=O)O/C=C\CC(=O)O

Atoms in the order of the SMILES: C13, C2, C4, N19, C9, C25, O16, O15, C7, C26, C1, C8, O20, O22